## Computed proton affinities (isolated molecules, 298.15 K, ±1.8 kJ/mol)

### Nc1ccnnn1

ion formed: atom | proton affinity (kJ/mol)
Nc1cc[nH+]nn1: N | 924.8
Nc1ccn[nH+]n1: N | 918.1
Nc1ccnn[nH+]1: N | 896.9
[NH3+]c1ccnnn1: N | 790.4

### Nc1ccoc1S

[NH3+]c1ccoc1S: N | 868.8
Nc1ccoc1[SH2+]: S | 788.3

### Nc1cn[nH]c1

Nc1c[nH][nH+]c1: N | 912.7
[NH3+]c1cn[nH]c1: N | 872.3

### Nc1cn[nH]c1[N+](=O)[O-]

[NH3+]c1cn[nH]c1[N+](=O)[O-]: N | 828.4

### Nc1cn[nH]n1

Nc1c[nH+][nH]n1: N | 852.5
[NH3+]c1cn[nH]n1: N | 839.9

### Nc1cnc(C(F)F)[nH]1

Nc1c[nH+]c(C(F)F)[nH]1: N | 928.0
[NH3+]c1cnc(C(F)F)[nH]1: N | 814.5